Computed bond strengths of Cc1cc(S(=O)(=O)Nc2ccnnc2)ncn1 (gas phase, 298.15 K, some bonds left out, machine-learned potential, ±0.03 eV)

bond	radicals formed	bond dissociation enthalpy (eV)
C-C	[CH3] + O=S(=O)(Nc1ccnnc1)c1c[c]ncn1	4.419
N-S	Cc1cc([S](=O)=O)ncn1 + [NH]c1ccnnc1	2.874
C-N	Cc1cc(S([NH])(=O)=O)ncn1 + [c]1ccnnc1	4.542
C-H	[CH2]c1cc(S(=O)(=O)Nc2ccnnc2)ncn1 + [H]	3.998
C-H	Cc1[c]c(S(=O)(=O)Nc2ccnnc2)ncn1 + [H]	5.032
N-H	Cc1cc(S(=O)(=O)[N]c2ccnnc2)ncn1 + [H]	4.239
C-H	Cc1cc(S(=O)(=O)Nc2[c]cnnc2)ncn1 + [H]	4.912
C-H	Cc1cc(S(=O)(=O)Nc2c[c]nnc2)ncn1 + [H]	4.739
C-H	Cc1cc(S(=O)(=O)Nc2[c]nncc2)ncn1 + [H]	4.689
C-H	Cc1cc(S(=O)(=O)Nc2ccnnc2)n[c]n1 + [H]	4.760